**Conformers (calculated, gas phase, atoms numbered as in the SMILES, hydrogens last, ±0.4 kJ/mol)**

COC(=O)[C@]12CC[C@@H]1CC[C@H]2C(=O)O:

conformer: shape, energy above the lowest (kJ/mol)
1: C1-O2-C3-O4 -2°; O2-C3-C5-C6 7°; C10-C11-C12-O13 21°; C11-C12-O14-H28 -178°, 0.0
2: C1-O2-C3-O4 1°; O2-C3-C5-C6 -172°; C10-C11-C12-O13 21°; C11-C12-O14-H28 -178°, 0.1
3: C1-O2-C3-O4 0°; O2-C3-C5-C6 -91°; C10-C11-C12-O13 18°; C11-C12-O14-H28 -178°, 2.4
4: C1-O2-C3-O4 1°; O2-C3-C5-C6 -172°; C10-C11-C12-O13 91°; C11-C12-O14-H28 177°, 6.0
5: C1-O2-C3-O4 0°; O2-C3-C5-C6 -90°; C10-C11-C12-O13 97°; C11-C12-O14-H28 178°, 6.3

CC(C)(C)C/N=C/[SiH3]:

1: C1-C2-C5-N6 179°; C2-C5-N6-C7 -124°, 0.0
2: C1-C2-C5-N6 61°; C2-C5-N6-C7 128°, 0.3